Bonds broken and formed, calculated (gas phase, 298.15 K, bond dissociation enthalpies in kJ/mol, ±1.9 kJ/mol)

CCCCCCCO + ammonia, N → NCCCCCCCO + hydrogen, [H][H]; broken C-H in CCCCCCCO 424.6, N-H in ammonia, N 448.6; formed C-N in NCCCCCCCO 357.1, H-H in hydrogen, [H][H] 435.4; ΔH 873.2 - 792.5 = 80.7 kJ/mol

CC(=O)[N+](=O)[O-] + methane, C → CCC(=O)[N+](=O)[O-] + hydrogen, [H][H]; broken C-H in CC(=O)[N+](=O)[O-] 404.7, C-H in methane, C 438.0; formed C-C in CCC(=O)[N+](=O)[O-] 356.0, H-H in hydrogen, [H][H] 435.4; ΔH 842.7 - 791.4 = 51.3 kJ/mol